Computed heats of reaction (gas phase, 298.15 K, machine-learned potential, ±0.03 eV)

reaction	heat of reaction (eV)
CC(=O)Nc1nc(C#N)cc([N+](=O)[O-])n1 + water (O) -> CC(=O)Nc1nccc(C#N)n1 + nitric acid (O[N+](=O)[O-])	1.057
CC(=O)Nc1nc(Cl)cc(C#N)n1 + hydrogen chloride (Cl) -> CC(=O)Nc1nccc(C#N)n1 + chlorine (ClCl)	1.287
CC(=O)Nc1ncc(Cl)c(C#N)n1 + hydrogen chloride (Cl) -> CC(=O)Nc1nccc(C#N)n1 + chlorine (ClCl)	1.090
CC(C)(C)C1CC(=O)N(CCl)C1 + hydrogen chloride (Cl) -> CN1CC(C(C)(C)C)CC1=O + chlorine (ClCl)	1.328
CN1C(=O)CC(C(C)(C)C)C1Cl + hydrogen chloride (Cl) -> CN1CC(C(C)(C)C)CC1=O + chlorine (ClCl)	1.358
ethane (CC) + CC(C)C1CC(=O)N(C)C1 -> CN1CC(C(C)(C)C)CC1=O + methane (C)	-0.160
isobutane (CC(C)C) + CC1CC(=O)N(C)C1 -> CN1CC(C(C)(C)C)CC1=O + methane (C)	-0.165
acetic acid (CC(=O)O) + CSc1ccc2ccc(O)cc2n1 -> CSc1ccc2ccc(OC(C)=O)cc2n1 + water (O)	0.122
CSc1nc2cc(OC(C)=O)ccc2cc1Cl + hydrogen chloride (Cl) -> CSc1ccc2ccc(OC(C)=O)cc2n1 + chlorine (ClCl)	1.216
CC(=O)Oc1ccc2ccc(S(C)=O)nc2c1 + water (O) -> CSc1ccc2ccc(OC(C)=O)cc2n1 + hydrogen peroxide (OO)	2.064
CSc1ccc2ccc(OC(C)=O)c([N+](=O)[O-])c2n1 + water (O) -> CSc1ccc2ccc(OC(C)=O)cc2n1 + nitric acid (O[N+](=O)[O-])	1.030
CC(=NO)C(N)C(=O)OCCl + water (O) -> CC(=O)C(N)C(=O)OCCl + hydroxylamine (NO)	0.465
CC(=O)C(C)N + O=COCCl -> CC(=O)C(N)C(=O)OCCl + methane (C)	-0.415
COC(C)(O)C(N)C(=O)OCCl -> CC(=O)C(N)C(=O)OCCl + methanol (CO)	0.493
CC(O)C(N)C(=O)OCCl -> CC(=O)C(N)C(=O)OCCl + hydrogen ([H][H])	0.686
CC(=O)Oc1ccc2c([N+](=O)[O-])cc(CO)nc2c1 + water (O) -> CC(=O)Oc1ccc2ccc(CO)nc2c1 + nitric acid (O[N+](=O)[O-])	1.060
CC(=O)Oc1ccc2ccc(C)nc2c1 + methanol (CO) -> CC(=O)Oc1ccc2ccc(CO)nc2c1 + methane (C)	-0.304
CC(=O)Oc1ccc2c(Cl)cc(CO)nc2c1 + hydrogen chloride (Cl) -> CC(=O)Oc1ccc2ccc(CO)nc2c1 + chlorine (ClCl)	1.260
CC(=O)Oc1ccc2ccc(CO)nc2c1[N+](=O)[O-] + water (O) -> CC(=O)Oc1ccc2ccc(CO)nc2c1 + nitric acid (O[N+](=O)[O-])	0.972
C=CC(CC=O)OC(=O)CCC(C)=O + hydrogen ([H][H]) -> C=CC(CCO)OC(=O)CCC(C)=O	-0.762
C=CC(CCO)OC(=O)CCC(C)(O)C#N -> C=CC(CCO)OC(=O)CCC(C)=O + hydrogen cyanide (C#N)	0.547
C=CC(CCO)OC(C)=O + 2-butanone (CCC(C)=O) -> C=CC(CCO)OC(=O)CCC(C)=O + methane (C)	-0.037
C=CC(O)CCO + CC(=O)CCC(=O)O -> C=CC(CCO)OC(=O)CCC(C)=O + water (O)	-0.069
Nc1ccc(N2CCC(Br)C2Br)cc1 -> Nc1ccc(N2C=CCC2)cc1 + bromine (BrBr)	1.451
Nc1ccc(N2CCCC2Br)cc1 -> Nc1ccc(N2C=CCC2)cc1 + hydrogen bromide (Br)	0.913
Nc1ccc(N2C=CCC2)cc1Cl + hydrogen chloride (Cl) -> Nc1ccc(N2C=CCC2)cc1 + chlorine (ClCl)	1.338
Nc1ccc(N2CCC(Br)C2)cc1 -> Nc1ccc(N2C=CCC2)cc1 + hydrogen bromide (Br)	0.592
O=S1CCCc2nc[nH]c21 + water (O) -> c1nc2c([nH]1)SCCC2 + hydrogen peroxide (OO)	2.192
ClC1CCSc2[nH]cnc21 + hydrogen chloride (Cl) -> c1nc2c([nH]1)SCCC2 + chlorine (ClCl)	1.339
O=[N+]([O-])c1nc2c([nH]1)SCCC2 + water (O) -> c1nc2c([nH]1)SCCC2 + nitric acid (O[N+](=O)[O-])	1.199
ClC1CSc2[nH]cnc2C1 + hydrogen chloride (Cl) -> c1nc2c([nH]1)SCCC2 + chlorine (ClCl)	1.330